Conformers, computed (isolated molecules, atoms numbered as in the SMILES, hydrogens last, ±0.4 kJ/mol)

N[C@](O)(C[C@@H]1CO1)c1ccc(C(F)(F)F)cc1

conformer	shape	relative energy (kJ/mol)
1	H18-N1-C2-O3 54°; N1-C2-O3-H20 -79°; N1-C2-C4-C5 52°; C2-C4-C5-C6 125°; N1-C2-C8-C9 43°; hydrogen bond O3-H···O7 1.98 Å	0.0
2	H18-N1-C2-O3 -82°; N1-C2-O3-H20 -32°; N1-C2-C4-C5 -72°; C2-C4-C5-C6 135°; N1-C2-C8-C9 37°; hydrogen bond N1-H···O7 2.14 Å	4.5
3	H18-N1-C2-O3 52°; N1-C2-O3-H20 -162°; N1-C2-C4-C5 175°; C2-C4-C5-C6 42°; N1-C2-C8-C9 -119°; hydrogen bond O3-H···O7 1.89 Å	5.6
4	H18-N1-C2-O3 50°; N1-C2-O3-H20 66°; N1-C2-C4-C5 179°; C2-C4-C5-C6 153°; N1-C2-C8-C9 -149°	10.2
5	H18-N1-C2-O3 53°; N1-C2-O3-H20 53°; N1-C2-C4-C5 -68°; C2-C4-C5-C6 140°; N1-C2-C8-C9 17°	10.8

N[C@](O)(C[C@H]1CO1)c1ccc(F)cc1

conformer	shape	relative energy (kJ/mol)
1	H15-N1-C2-O3 54°; N1-C2-O3-H17 -150°; N1-C2-C4-C5 -175°; C2-C4-C5-C6 -132°; N1-C2-C8-C9 -134°; hydrogen bond O3-H···O7 1.95 Å	0.0
2	H15-N1-C2-O3 64°; N1-C2-O3-H17 66°; N1-C2-C4-C5 69°; C2-C4-C5-C6 -141°; N1-C2-C8-C9 26°; hydrogen bond N1-H···O7 2.20 Å	5.9
3	H15-N1-C2-O3 49°; N1-C2-O3-H17 70°; N1-C2-C4-C5 -63°; C2-C4-C5-C6 -154°; N1-C2-C8-C9 26°	10.8
4	H15-N1-C2-O3 179°; N1-C2-O3-H17 49°; N1-C2-C4-C5 58°; C2-C4-C5-C6 -148°; N1-C2-C8-C9 -162°	13.7
5	H15-N1-C2-O3 -81°; N1-C2-O3-H17 -36°; N1-C2-C4-C5 174°; C2-C4-C5-C6 96°; N1-C2-C8-C9 51°	13.9